Acidities, calculated (isolated molecules, 298.15 K, ±2 kJ/mol)

NC(=O)c1cnc(F)nc1

ion formed: atom; deprotonation enthalpy (kJ/mol)
[NH-]C(=O)c1cnc(F)nc1: N; 1425

NC(=O)c1cnc(S)nc1

NC(=O)c1cnc([S-])nc1: S; 1386
[NH-]C(=O)c1cnc(S)nc1: N; 1435

NC(=O)c1ncc(C(=O)O)cn1

NC(=O)c1ncc(C(=O)[O-])cn1: O; 1363
[NH-]C(=O)c1ncc(C(=O)O)cn1: N; 1494

NC(=O)c1ncc(C(F)(F)F)cn1

[NH-]C(=O)c1ncc(C(F)(F)F)cn1: N; 1486

NC(=O)c1ncc(C2CC2)cn1

[NH-]C(=O)c1ncc(C2CC2)cn1: N; 1524

NC(=O)c1ncc(CO)cn1

NC(=O)c1ncc(C[O-])cn1: O; 1485
[NH-]C(=O)c1ncc(CO)cn1: N; 1494

NC(=O)c1ncc(N)cn1

[NH-]c1cnc(C(N)=O)nc1: N; 1443
[NH-]C(=O)c1ncc(N)cn1: N; 1531

NC(=O)c1ncc(O)cn1

NC(=O)c1ncc([O-])cn1: O; 1368
[NH-]C(=O)c1ncc(O)cn1: N; 1520